Tautomeric equilibria, calculated (gas phase, 298.15 K, ±2 kJ/mol)

| tautomer A | tautomer B | ΔH (A to B) (kJ/mol) | ΔG (A to B) (kJ/mol) | B at equilibrium (%) |
| --- | --- | --- | --- | --- |
| COC(O)=CC(CN)CCO | COC(=O)CC(CN)CCO | -95.4 | -97.3 | >99 |
| C[Si](C)(C)CN=O | C[Si](C)(C)C=NO | -50.4 | -50.6 | >99 |
| C=C(O)Oc1c[nH]c2cc(Br)ccc12 | CC(=O)Oc1c[nH]c2cc(Br)ccc12 | -116.5 | -117.6 | >99 |